**Bond dissociation enthalpies (computed, gas phase, 298.15 K, ±3 kJ/mol)**

CC(C)(CC(F)F)c1ccccc1

bond: radicals formed, bond dissociation enthalpy (kJ/mol)
- C-C: [CH3] + C[C](CC(F)F)c1ccccc1, 315
- C-C: C[C](C)c1ccccc1 + [CH2]C(F)F, 323
- C-C: [CH2]C(C)(C)c1ccccc1 + F[CH]F, 400
- C-F: CC(C)(C[CH]F)c1ccccc1 + [F], 505
- C-C: C[C](C)CC(F)F + [c]1ccccc1, 409
- C-H: [CH2]C(C)(CC(F)F)c1ccccc1 + [H], 429
- C-H: CC(C)([CH]C(F)F)c1ccccc1 + [H], 421
- C-H: CC(C)(C[C](F)F)c1ccccc1 + [H], 425
- C-H: CC(C)(CC(F)F)c1[c]cccc1 + [H], 465
- C-H: CC(C)(CC(F)F)c1c[c]ccc1 + [H], 471
- C-H: CC(C)(CC(F)F)c1cc[c]cc1 + [H], 473

CC(C)(CC(N)=O)OB(O)C1CCSCc2ccccc2C1

- C-C: [CH3] + C[C](CC(N)=O)OB(O)C1CCSCc2ccccc2C1, 351
- C-C: C[C](C)OB(O)C1CCSCc2ccccc2C1 + [CH2]C(N)=O, 353
- C-C: [CH2]C(C)(C)OB(O)C1CCSCc2ccccc2C1 + N[C]=O, 373
- C-N: CC(C)(C[C]=O)OB(O)C1CCSCc2ccccc2C1 + [NH2], 423
- C-O: C[C](C)CC(N)=O + [O]B(O)C1CCSCc2ccccc2C1, 387
- B-O: CC(C)([O])CC(N)=O + O[B]C1CCSCc2ccccc2C1, 573
- B-O: CC(C)(CC(N)=O)O[B]C1CCSCc2ccccc2C1 + [OH], 621
- C-B: CC(C)(CC(N)=O)O[B]O + [CH]1CCSCc2ccccc2C1, 414
- C-H: [CH2]C(C)(CC(N)=O)OB(O)C1CCSCc2ccccc2C1 + [H], 436
- C-H: CC(C)([CH]C(N)=O)OB(O)C1CCSCc2ccccc2C1 + [H], 397
- N-H: CC(C)(CC([NH])=O)OB(O)C1CCSCc2ccccc2C1 + [H], 477
- O-H: CC(C)(CC(N)=O)OB([O])C1CCSCc2ccccc2C1 + [H], 469
- C-H: CC(C)(CC(N)=O)OB(O)[C]1CCSCc2ccccc2C1 + [H], 368
- C-H: CC(C)(CC(N)=O)OB(O)C1[CH]CSCc2ccccc2C1 + [H], 397
- C-H: CC(C)(CC(N)=O)OB(O)C1C[CH]SCc2ccccc2C1 + [H], 387
- C-H: CC(C)(CC(N)=O)OB(O)C1CCS[CH]c2ccccc2C1 + [H], 362
- C-H: CC(C)(CC(N)=O)OB(O)C1CCSCc2[c]cccc2C1 + [H], 470
- C-H: CC(C)(CC(N)=O)OB(O)C1CCSCc2c[c]ccc2C1 + [H], 471
- C-H: CC(C)(CC(N)=O)OB(O)C1CCSCc2cc[c]cc2C1 + [H], 469
- C-H: CC(C)(CC(N)=O)OB(O)C1CCSCc2ccc[c]c2C1 + [H], 469
- C-H: CC(C)(CC(N)=O)OB(O)C1[CH]c2ccccc2CSCC1 + [H], 367

CC(C)(CC=O)Cc1c[nH]nn1

- C-C: [CH3] + C[C](CC=O)Cc1c[nH]nn1, 365
- C-C: C[C](C)Cc1c[nH]nn1 + [CH2]C=O, 341
- C-C: [CH2]C(C)(C)Cc1c[nH]nn1 + [CH]=O, 356
- C-C: C[C](C)CC=O + [CH2]c1c[nH]nn1, 328
- C-C: [CH2]C(C)(C)CC=O + [c]1c[nH]nn1, 476
- C-H: [CH2]C(C)(CC=O)Cc1c[nH]nn1 + [H], 427
- C-H: CC(C)([CH]C=O)Cc1c[nH]nn1 + [H], 382
- C-H: CC(C)(C[C]=O)Cc1c[nH]nn1 + [H], 372
- C-H: CC(C)([CH]c1c[nH]nn1)CC=O + [H], 387
- C-H: CC(C)(CC=O)Cc1[c][nH]nn1 + [H], 510
- N-H: CC(C)(CC=O)CC1=C[N]N=N1 + [H], 440

CC(C)(CC=O)c1cc(Cl)ccc1S(=O)(=O)Nc1ccccc1

- C-C: [CH3] + C[C](CC=O)c1cc(Cl)ccc1S(=O)(=O)Nc1ccccc1, 316
- C-C: C[C](C)c1cc(Cl)ccc1S(=O)(=O)Nc1ccccc1 + [CH2]C=O, 290
- C-C: [CH2]C(C)(C)c1cc(Cl)ccc1S(=O)(=O)Nc1ccccc1 + [CH]=O, 349
- C-C: C[C](C)CC=O + O=S(=O)(Nc1ccccc1)c1[c]cc(Cl)cc1, 395
- C-Cl: CC(C)(CC=O)c1c[c]ccc1S(=O)(=O)Nc1ccccc1 + [Cl], 406
- C-S: CC(C)(CC=O)c1[c]ccc(Cl)c1 + O=[S](=O)Nc1ccccc1, 332
- N-S: CC(C)(CC=O)c1cc(Cl)ccc1[S](=O)=O + [NH]c1ccccc1, 263
- C-N: CC(C)(CC=O)c1cc(Cl)ccc1S([NH])(=O)=O + [c]1ccccc1, 448
- C-H: [CH2]C(C)(CC=O)c1cc(Cl)ccc1S(=O)(=O)Nc1ccccc1 + [H], 426
- C-H: CC(C)([CH]C=O)c1cc(Cl)ccc1S(=O)(=O)Nc1ccccc1 + [H], 387
- C-H: CC(C)(C[C]=O)c1cc(Cl)ccc1S(=O)(=O)Nc1ccccc1 + [H], 378
- C-H: CC(C)(CC=O)c1[c]c(Cl)ccc1S(=O)(=O)Nc1ccccc1 + [H], 463
- C-H: CC(C)(CC=O)c1cc(Cl)[c]cc1S(=O)(=O)Nc1ccccc1 + [H], 483
- C-H: CC(C)(CC=O)c1cc(Cl)c[c]c1S(=O)(=O)Nc1ccccc1 + [H], 471
- N-H: CC(C)(CC=O)c1cc(Cl)ccc1S(=O)(=O)[N]c1ccccc1 + [H], 385
- C-H: CC(C)(CC=O)c1cc(Cl)ccc1S(=O)(=O)Nc1[c]cccc1 + [H], 480
- C-H: CC(C)(CC=O)c1cc(Cl)ccc1S(=O)(=O)Nc1c[c]ccc1 + [H], 472
- C-H: CC(C)(CC=O)c1cc(Cl)ccc1S(=O)(=O)Nc1cc[c]cc1 + [H], 474